Calculated bonds broken and formed (gas phase, 298.15 K, bond dissociation enthalpies in kJ/mol, from a machine-learned potential, ±2 kJ/mol)

COc1ccc(C(=O)O)cc1 + C → CO + COc1ccc(C=O)cc1
Broken: O-C in COc1ccc(C(=O)O)cc1 457, C-H in C 438
Formed: O-C in CO 384, C-H in COc1ccc(C=O)cc1 380
ΔH = 895 - 764 = 131 kJ/mol

ClCCOCOCc1cccs1 + Cl → ClCCOCOCc1cc(Cl)cs1 + [H][H]
Broken: C-H in ClCCOCOCc1cccs1 483, Cl-H in Cl 431
Formed: C-Cl in ClCCOCOCc1cc(Cl)cs1 405, H-H in [H][H] 435
ΔH = 914 - 840 = 74 kJ/mol